# Bonds broken and formed (computed, isolated molecules, 298.15 K, bond dissociation enthalpies in kcal/mol, ±0.5 kcal/mol)

[N-]=[N+]=CC(F)(F)F + hydrogen chloride (Cl) → [N-]=[N+]=CC(F)(F)Cl + hydrogen fluoride (F)
Broken: C-F in [N-]=[N+]=CC(F)(F)F 119.2, Cl-H in hydrogen chloride (Cl) 103.0
Formed: C-Cl in [N-]=[N+]=CC(F)(F)Cl 77.8, F-H in hydrogen fluoride (F) 136.3
ΔH = 222.2 - 214.1 = 8.1 kcal/mol

C=CC(C)CC(C=C)N(C)C + ammonia (N) → C=CC(N)N(C)C + C=CC(C)C
Broken: C-C in C=CC(C)CC(C=C)N(C)C 67.9, N-H in ammonia (N) 107.2
Formed: C-N in C=CC(N)N(C)C 67.8, C-H in C=CC(C)C 101.9
ΔH = 175.1 - 169.7 = 5.4 kcal/mol

NCOC(=O)c1ccccc1 + hydrogen peroxide (OO) → NCO + peroxycarboxybenzene (O=C(OO)c1ccccc1)
Broken: C-O in NCOC(=O)c1ccccc1 87.2, O-O in hydrogen peroxide (OO) 50.1
Formed: C-O in NCO 92.4, O-O in peroxycarboxybenzene (O=C(OO)c1ccccc1) 45.4
ΔH = 137.3 - 137.8 = -0.5 kcal/mol

COCNc1cccc(S)c1 + hydrogen fluoride (F) → fluoromethane (CF) + OCNc1cccc(S)c1
Broken: C-O in COCNc1cccc(S)c1 84.8, F-H in hydrogen fluoride (F) 136.3
Formed: C-F in fluoromethane (CF) 110.3, O-H in OCNc1cccc(S)c1 106.5
ΔH = 221.1 - 216.8 = 4.3 kcal/mol

CCC=CC[N+](=O)[O-] + hydrogen sulfide (S) → O=[N+]([O-])CS + 1-butene (C=CCC)
Broken: C-C in CCC=CC[N+](=O)[O-] 101.7, S-H in hydrogen sulfide (S) 90.9
Formed: C-S in O=[N+]([O-])CS 72.1, C-H in 1-butene (C=CCC) 111.4
ΔH = 192.6 - 183.5 = 9.1 kcal/mol